Calculated binding of pairs of molecules (isolated molecules, best geometry found, against the relaxed molecules far apart, ±0.004 eV)

| pair | interaction energy (eV) | closest contact |
| --- | --- | --- |
| 1-propanol (CCCO) with dimethyl ether (COC) | -0.273 | H···O 1.91 Å |
| CS(=O)(=O)CCl with trimethylamine (CN(C)C) | -0.331 | H···N 2.13 Å |
| hydronium ([OH3+]) with sulfur dioxide (O=S=O) | -1.013 | H···O 1.44 Å |
| N#C/C=C/CBr with chloromethane (CCl) | -0.178 | N···H 2.42 Å |